## Tautomers, calculated (isolated molecules, 298.15 K, from a machine-learned potential, ±0.014 eV)

tautomer A: tautomer B | ΔH (A to B) (eV) | ΔG (A to B) (eV)
C=C(O)C(C)(O)O: CC(=O)C(C)(O)O | -0.554 | -0.593